Calculated proton affinities (gas phase, 298.15 K, ±0.5 kcal/mol):

FCOCc1nnon1:

ion formed,atom,proton affinity (kcal/mol)
FCOCc1non[nH+]1,N,186.3
FCOCc1nno[nH+]1,N,182.9
FCOCc1n[nH+]on1,N,171.4
FC[OH+]Cc1nnon1,O,171.2

CC(=O)Nc1ccc(Cc2ccccc2)s1:

ion formed,atom,proton affinity (kcal/mol)
CC(=[OH+])Nc1ccc(Cc2ccccc2)s1,O,215.6

CC(=O)ON1CCCC1:

ion formed,atom,proton affinity (kcal/mol)
CC(=O)O[NH+]1CCCC1,N,224.0
CC(=O)[OH+]N1CCCC1,O,185.0

C=CC(=O)CN:

ion formed,atom,proton affinity (kcal/mol)
C=CC(=O)C[NH3+],N,218.7
C=CC(=[OH+])CN,O,212.3

CC(=O)CCC(=O)C=O:

ion formed,atom,proton affinity (kcal/mol)
CC(=[OH+])CCC(=O)C=O,O,203.1

OCC(B(O)O)C1(CCCOB(O)C2NCCS2)CCCCC1:

ion formed,atom,proton affinity (kcal/mol)
OCC(B(O)O)C1(CCCOB(O)C2[NH2+]CCS2)CCCCC1,N,234.2
OB(OCCCC1(C(C[OH2+])B(O)O)CCCCC1)C1NCCS1,O,211.7
OCC(B(O)O)C1(CCCOB([OH2+])C2NCCS2)CCCCC1,O,184.3

CC#CCOOC(C)=O:

ion formed,atom,proton affinity (kcal/mol)
CC#CCOOC(C)=[OH+],O,202.0